## Enthalpies of homolysis (computed, gas phase, 298.15 K, some bonds left out, ±2 kJ/mol)

### CSC1COC(N)C1

bond	radicals formed	enthalpy of homolysis (kJ/mol)
N-H	CSC1COC([NH])C1 + hydrogen atom ([H])	430
C-H	CSC1[CH]C(N)OC1 + hydrogen atom ([H])	413
C-H	CSC1CO[C](N)C1 + hydrogen atom ([H])	394
C-H	[CH2]SC1COC(N)C1 + hydrogen atom ([H])	393
C-H	CS[C]1COC(N)C1 + hydrogen atom ([H])	384
C-H	CSC1[CH]OC(N)C1 + hydrogen atom ([H])	382
C-N	CSC1C[CH]OC1 + amino radical ([NH2])	369
C-S	methyl radical ([CH3]) + NC1CC([S])CO1	310
C-S	C[S] + NC1C[CH]CO1	297

### CSC1COC(OO)C1

bond	radicals formed	enthalpy of homolysis (kJ/mol)
C-H	CSC1[CH]C(OO)OC1 + hydrogen atom ([H])	411
C-H	CSC1[CH]OC(OO)C1 + hydrogen atom ([H])	396
C-H	[CH2]SC1COC(OO)C1 + hydrogen atom ([H])	393
C-H	CS[C]1COC(OO)C1 + hydrogen atom ([H])	386
O-H	CSC1COC(O[O])C1 + hydrogen atom ([H])	370
C-O	CSC1C[CH]OC1 + [O]O	313
C-S	methyl radical ([CH3]) + OOC1CC([S])CO1	311
C-S	C[S] + OOC1C[CH]CO1	296
O-O	CSC1COC([O])C1 + hydroxyl radical ([OH])	190

### CSC1COC(SC)C1

bond	radicals formed	enthalpy of homolysis (kJ/mol)
C-H	CSC1[CH]C(SC)OC1 + hydrogen atom ([H])	403
C-H	[CH2]SC1CC(SC)CO1 + hydrogen atom ([H])	396
C-H	CSC1[CH]OC(SC)C1 + hydrogen atom ([H])	394
C-H	[CH2]SC1COC(SC)C1 + hydrogen atom ([H])	392
C-H	CS[C]1CC(SC)CO1 + hydrogen atom ([H])	385
C-H	CS[C]1COC(SC)C1 + hydrogen atom ([H])	384
C-S	CSC1COC([S])C1 + methyl radical ([CH3])	315
C-S	methyl radical ([CH3]) + CSC1CC([S])CO1	310
C-S	C[S] + CSC1C[CH]CO1	295
C-S	CSC1C[CH]OC1 + C[S]	295

### ClC1CC(Br)CO1

bond	radicals formed	enthalpy of homolysis (kJ/mol)
C-H	ClC1[CH]C(Br)CO1 + hydrogen atom ([H])	407
C-H	ClC1C[C](Br)CO1 + hydrogen atom ([H])	406
C-H	Cl[C]1CC(Br)CO1 + hydrogen atom ([H])	404
C-H	ClC1CC(Br)[CH]O1 + hydrogen atom ([H])	386
C-Cl	chlorine atom ([Cl]) + BrC1C[CH]OC1	347
C-Br	ClC1C[CH]CO1 + bromine atom ([Br])	283

### FC1CC(C2CC2)CO1

bond	radicals formed	enthalpy of homolysis (kJ/mol)
C-F	fluorine atom ([F]) + [CH]1CC(C2CC2)CO1	493
C-H	FC1CC(C2[CH]C2)CO1 + hydrogen atom ([H])	456
C-H	FC1CC([C]2CC2)CO1 + hydrogen atom ([H])	447
C-H	F[C]1CC(C2CC2)CO1 + hydrogen atom ([H])	420
C-H	FC1[CH]C(C2CC2)CO1 + hydrogen atom ([H])	418
C-C	FC1C[CH]CO1 + [CH]1CC1	407
C-H	FC1CC(C2CC2)[CH]O1 + hydrogen atom ([H])	402
C-H	FC1C[C](C2CC2)CO1 + hydrogen atom ([H])	399

### FC1CC(Cl)CO1

bond	radicals formed	enthalpy of homolysis (kJ/mol)
C-F	fluorine atom ([F]) + ClC1C[CH]OC1	488
C-H	F[C]1CC(Cl)CO1 + hydrogen atom ([H])	421
C-H	FC1[CH]C(Cl)CO1 + hydrogen atom ([H])	415
C-H	FC1C[C](Cl)CO1 + hydrogen atom ([H])	404
C-H	FC1CC(Cl)[CH]O1 + hydrogen atom ([H])	395
C-Cl	FC1C[CH]CO1 + chlorine atom ([Cl])	342

### FC1CCOC1

bond	radicals formed	enthalpy of homolysis (kJ/mol)
C-F	fluorine atom ([F]) + [CH]1CCOC1	473
C-H	F[C]1CCOC1 + hydrogen atom ([H])	422
C-H	FC1[CH]COC1 + hydrogen atom ([H])	417
C-H	FC1C[CH]OC1 + hydrogen atom ([H])	396
C-H	FC1[CH]OCC1 + hydrogen atom ([H])	386

### FC1COC(C2CC2)C1

bond	radicals formed	enthalpy of homolysis (kJ/mol)
C-F	fluorine atom ([F]) + [CH]1COC(C2CC2)C1	474
C-H	FC1COC(C2[CH]C2)C1 + hydrogen atom ([H])	456
C-H	FC1COC([C]2CC2)C1 + hydrogen atom ([H])	450
C-H	F[C]1COC(C2CC2)C1 + hydrogen atom ([H])	422
C-H	FC1[CH]C(C2CC2)OC1 + hydrogen atom ([H])	418
C-C	FC1C[CH]OC1 + [CH]1CC1	401
C-H	FC1CO[C](C2CC2)C1 + hydrogen atom ([H])	388
C-H	FC1[CH]OC(C2CC2)C1 + hydrogen atom ([H])	385